## Effects of one substituent (computed, isolated molecules, 298.15 K, ±0.5 kcal/mol)

### Bond dissociation enthalpy

substituent,molecule,product,bond dissociation enthalpy (kcal/mol)
carbamoyl,CC(C)(C)CCc1cccc(C(N)=O)c1,CC(C)(C)CCc1[c]c(C(N)=O)ccc1 + [H],110.8
dimethylamino,CN(C)c1cccc(CCC(C)(C)C)c1,CN(C)c1[c]c(CCC(C)(C)C)ccc1 + [H],111.1
isopropyl,CC(C)c1cccc(CCC(C)(C)C)c1,CC(C)c1[c]c(CCC(C)(C)C)ccc1 + [H],111.8
methylthio,CSc1cccc(CCC(C)(C)C)c1,CSc1[c]c(CCC(C)(C)C)ccc1 + [H],112.0
vinyl,C=Cc1cccc(CCC(C)(C)C)c1,C=Cc1[c]c(CCC(C)(C)C)ccc1 + [H],112.0
ethyl,CCc1cccc(CCC(C)(C)C)c1,CCc1[c]c(CCC(C)(C)C)ccc1 + [H],112.3
methoxy,COc1cccc(CCC(C)(C)C)c1,COc1[c]c(CCC(C)(C)C)ccc1 + [H],112.4
H,CC(C)(C)CCc1ccccc1,CC(C)(C)CCc1[c]cccc1 + [H],112.5
hydroxymethyl,CC(C)(C)CCc1cccc(CO)c1,CC(C)(C)CCc1[c]c(CO)ccc1 + [H],112.5
amino,CC(C)(C)CCc1cccc(N)c1,CC(C)(C)CCc1[c]c(N)ccc1 + [H],113.1
formyl,CC(C)(C)CCc1cccc(C=O)c1,CC(C)(C)CCc1[c]c(C=O)ccc1 + [H],113.3
acetoxy,CC(=O)Oc1cccc(CCC(C)(C)C)c1,CC(=O)Oc1[c]c(CCC(C)(C)C)ccc1 + [H],113.4
methoxycarbonyl,COC(=O)c1cccc(CCC(C)(C)C)c1,COC(=O)c1[c]c(CCC(C)(C)C)ccc1 + [H],113.5
carboxy,CC(C)(C)CCc1cccc(C(=O)O)c1,CC(C)(C)CCc1[c]c(C(=O)O)ccc1 + [H],113.7
ethynyl,C#Cc1cccc(CCC(C)(C)C)c1,C#Cc1[c]c(CCC(C)(C)C)ccc1 + [H],113.8
bromo,CC(C)(C)CCc1cccc(Br)c1,CC(C)(C)CCc1[c]c(Br)ccc1 + [H],113.8
methylsulfonyl,CC(C)(C)CCc1cccc(S(C)(=O)=O)c1,CC(C)(C)CCc1[c]c(S(C)(=O)=O)ccc1 + [H],114.2
chloro,CC(C)(C)CCc1cccc(Cl)c1,CC(C)(C)CCc1[c]c(Cl)ccc1 + [H],114.3
fluoro,CC(C)(C)CCc1cccc(F)c1,CC(C)(C)CCc1[c]c(F)ccc1 + [H],115.0
nitro,CC(C)(C)CCc1cccc([N+](=O)[O-])c1,CC(C)(C)CCc1[c]c([N+](=O)[O-])ccc1 + [H],115.3

substituent,molecule,product,bond dissociation enthalpy (kcal/mol)
bromo,CCCC(=O)OCBr,CCC[C]=O + [O]CBr,96.7
chloro,CCCC(=O)OCCl,CCC[C]=O + [O]CCl,96.7
methoxy,CCCC(=O)OCOC,CCC[C]=O + COC[O],96.8
methylthio,CCCC(=O)OCSC,CCC[C]=O + CSC[O],97.3
carbamoyl,CCCC(=O)OCC(N)=O,CCC[C]=O + NC(=O)C[O],98.1
hydroxy,CCCC(=O)OCO,CCC[C]=O + [O]CO,99.2
acetyl,CCCC(=O)OCC(C)=O,CCC[C]=O + CC(=O)C[O],99.3
tert-butyl,CCCC(=O)OCC(C)(C)C,CCC[C]=O + CC(C)(C)C[O],99.5
mercapto,CCCC(=O)OCS,CCC[C]=O + [O]CS,99.6
dimethylamino,CCCC(=O)OCN(C)C,CCC[C]=O + CN(C)C[O],100.0
methylsulfonyl,CCCC(=O)OCS(C)(=O)=O,CCC[C]=O + CS(=O)(=O)C[O],100.0
ethyl,CCCOC(=O)CCC,CCC[O] + CCC[C]=O,100.1
hydroxymethyl,CCCC(=O)OCCO,CCC[C]=O + [O]CCO,100.1
phenyl,CCCC(=O)OCc1ccccc1,CCC[C]=O + [O]Cc1ccccc1,100.2
formyl,CCCC(=O)OCC=O,CCC[C]=O + [O]CC=O,100.2
H,CCCC(=O)OC,CCC[C]=O + C[O],100.2
cyano,CCCC(=O)OCC#N,CCC[C]=O + N#CC[O],100.5
acetamido,CCCC(=O)OCNC(C)=O,CCC[C]=O + CC(=O)NC[O],101.0
carboxy,CCCC(=O)OCC(=O)O,CCC[C]=O + [O]CC(=O)O,101.3
methoxycarbonyl,CCCC(=O)OCC(=O)OC,CCC[C]=O + COC(=O)C[O],102.1

### Proton affinity

substituent,molecule,product,proton affinity (kcal/mol)
nitro,CCC(O)C(=O)OC[N+](=O)[O-],CCC(O)C(=[OH+])OC[N+](=O)[O-],191.4
fluoro,CCC(O)C(=O)OCF,CCC(O)C(=[OH+])OCF,195.7
bromo,CCC(O)C(=O)OCBr,CCC(O)C(=[OH+])OCBr,197.1
methylsulfonyl,CCC(O)C(=O)OCS(C)(=O)=O,CCC(O)C(=[OH+])OCS(C)(=O)=O,197.6
mercapto,CCC(O)C(=O)OCS,CCC(O)C(=[OH+])OCS,200.8
formyl,CCC(O)C(=O)OCC=O,CCC(O)C(=[OH+])OCC=O,201.8
ethynyl,C#CCOC(=O)C(O)CC,C#CCOC(=[OH+])C(O)CC,201.9
carboxy,CCC(O)C(=O)OCC(=O)O,CCC(O)C(=[OH+])OCC(=O)O,201.9
H,CCC(O)C(=O)OC,CCC(O)C(=[OH+])OC,202.1
acetoxy,CCC(O)C(=O)OCOC(C)=O,CCC(O)C(=[OH+])OCOC(C)=O,203.7
methoxy,CCC(O)C(=O)OCOC,CCC(O)C(=[OH+])OCOC,204.5
methylthio,CCC(O)C(=O)OCSC,CCC(O)C(=[OH+])OCSC,205.0
acetyl,CCC(O)C(=O)OCC(C)=O,CCC(O)C(=[OH+])OCC(C)=O,205.2
hydroxymethyl,CCC(O)C(=O)OCCO,CCC(O)C(=[OH+])OCCO,205.3
ethyl,CCCOC(=O)C(O)CC,CCCOC(=[OH+])C(O)CC,205.5
carbamoyl,CCC(O)C(=O)OCC(N)=O,CCC(O)C(=[OH+])OCC(N)=O,205.6
isopropyl,CCC(O)C(=O)OCC(C)C,CCC(O)C(=[OH+])OCC(C)C,205.8
cyclopropyl,CCC(O)C(=O)OCC1CC1,CCC(O)C(=[OH+])OCC1CC1,206.0
tert-butyl,CCC(O)C(=O)OCC(C)(C)C,CCC(O)C(=[OH+])OCC(C)(C)C,206.3
phenyl,CCC(O)C(=O)OCc1ccccc1,CCC(O)C(=[OH+])OCc1ccccc1,206.8